Conformers (computed, isolated molecules, atoms numbered as in the SMILES, hydrogens last, machine-learned potential, ±0.1 kcal/mol)

PCc1cccs1:

conformer	shape	relative energy (kcal/mol)
1	H8-P1-C2-C3 48°; P1-C2-C3-C4 99°	0.00
2	H8-P1-C2-C3 70°; P1-C2-C3-C4 81°	0.51

O=C(Nc1ncnc2c1CC2)c1ncc2ocnc2c1C(F)F:

conformer	shape	relative energy (kcal/mol)
1	O1-C2-N3-C4 0°; C2-N3-C4-N5 177°; O1-C2-C12-N13 -178°; C19-C20-C21-F22 61°	0.00
2	O1-C2-N3-C4 0°; C2-N3-C4-N5 178°; O1-C2-C12-N13 -174°; C19-C20-C21-F22 116°	2.57

CP(C)[C@@H]1CC[C@@H](C(F)(F)F)C1:

conformer	shape	relative energy (kcal/mol)
1	C1-P2-C4-C5 -168°; C6-C7-C8-F9 58°	0.00
2	C1-P2-C4-C5 -173°; C6-C7-C8-F9 -64°	0.18
3	C1-P2-C4-C5 -173°; C6-C7-C8-F9 57°	0.54
4	C1-P2-C4-C5 76°; C6-C7-C8-F9 -61°	1.07
5	C1-P2-C4-C5 48°; C6-C7-C8-F9 -59°	1.20

CP(C)[C@@H]1CC[C@H](C(F)(F)F)C1:

conformer	shape	relative energy (kcal/mol)
1	C1-P2-C4-C5 -173°; C6-C7-C8-F9 -179°	0.00
2	C1-P2-C4-C5 -57°; C6-C7-C8-F9 -58°	0.88
3	C1-P2-C4-C5 172°; C6-C7-C8-F9 -179°	1.12
4	C1-P2-C4-C5 51°; C6-C7-C8-F9 61°	1.28

FC(F)(F)c1ccc(C2=C[C@@H]3C=CC[C@H]2C3)cc1:

conformer	shape	relative energy (kcal/mol)
1	F1-C2-C5-C6 -60°; C7-C8-C9-C10 -14°	0.00
2	F1-C2-C5-C6 31°; C7-C8-C9-C10 -16°	0.01

C=CC[C@@H]1C(=O)NC(=O)[C@@H]1CC(C)=O:

conformer	shape	relative energy (kcal/mol)
1	C1-C2-C3-C4 128°; C2-C3-C4-C5 53°; C8-C10-C11-C12 168°; C10-C11-C12-C13 -179°	0.00
2	C1-C2-C3-C4 -128°; C2-C3-C4-C5 -165°; C8-C10-C11-C12 -54°; C10-C11-C12-C13 175°	0.14
3	C1-C2-C3-C4 11°; C2-C3-C4-C5 -163°; C8-C10-C11-C12 149°; C10-C11-C12-C13 169°	0.67
4	C1-C2-C3-C4 -120°; C2-C3-C4-C5 -67°; C8-C10-C11-C12 169°; C10-C11-C12-C13 -179°	0.82
5	C1-C2-C3-C4 117°; C2-C3-C4-C5 -163°; C8-C10-C11-C12 -54°; C10-C11-C12-C13 173°	1.36